Reaction enthalpies from bond strengths (computed, isolated molecules, 298.15 K, bond dissociation enthalpies in kcal/mol, machine-learned potential, ±0.6 kcal/mol)

CS(=O)(=O)CC(=O)OCCC#N + C (methane) -> CCS(C)(=O)=O + N#CCCOC=O; broken C-C in CS(=O)(=O)CC(=O)OCCC#N 95.7, C-H in C (methane) 104.7; formed C-C in CCS(C)(=O)=O 93.3, C-H in N#CCCOC=O 100.1; ΔH 200.4 - 193.4 = 7.0 kcal/mol